Calculated conformers (gas phase, atoms numbered as in the SMILES, hydrogens last, ±0.1 kcal/mol):

**C1CC[C@H]2CCCS[C@@H]2NC1**

conformer,shape,relative energy (kcal/mol)
1,C3 on C4 equatorial; N10 on C9 equatorial,0.00
2,differs in other angles,1.47
3,differs in other angles,3.47
4,differs in other angles,7.45

**N=C(Cl)CN**

conformer,shape,relative energy (kcal/mol)
1,N1-C2-C4-N5 1°; C2-C4-N5-H9 57°,0.00
2,N1-C2-C4-N5 -12°; C2-C4-N5-H9 150°,1.92
3,N1-C2-C4-N5 -5°; C2-C4-N5-H9 -91°; hydrogen bond N1-H···N5 2.26 Å,2.31
4,N1-C2-C4-N5 0°; C2-C4-N5-H9 62°,3.00
5,N1-C2-C4-N5 -122°; C2-C4-N5-H9 56°,4.30

**C=CO[C@H](F)/C=C\C(N)=O**

conformer,shape,relative energy (kcal/mol)
1,C1-C2-O3-C4 12°; C2-O3-C4-F5 -76°; O3-C4-C6-C7 -127°; C6-C7-C8-N9 179°; C7-C8-N9-H17 -180°,0.00
2,C1-C2-O3-C4 12°; C2-O3-C4-F5 -75°; O3-C4-C6-C7 -159°; C6-C7-C8-N9 -34°; C7-C8-N9-H17 -173°,0.05
3,C1-C2-O3-C4 168°; C2-O3-C4-F5 -79°; O3-C4-C6-C7 -118°; C6-C7-C8-N9 -174°; C7-C8-N9-H17 177°,0.22
4,C1-C2-O3-C4 168°; C2-O3-C4-F5 -81°; O3-C4-C6-C7 -112°; C6-C7-C8-N9 -174°; C7-C8-N9-H17 180°,0.24
5,C1-C2-O3-C4 7°; C2-O3-C4-F5 -71°; O3-C4-C6-C7 -89°; C6-C7-C8-N9 35°; C7-C8-N9-H17 173°,0.43

**CC(=O)O[C@H]([SiH3])CCN**

conformer,shape,relative energy (kcal/mol)
1,C1-C2-O4-C5 -177°; C2-O4-C5-Si6 -134°; O4-C5-C7-C8 -63°; C5-C7-C8-N9 -62°; C7-C8-N9-H21 66°; hydrogen bond N9-H···O3 2.27 Å,0.00
2,C1-C2-O4-C5 -178°; C2-O4-C5-Si6 -85°; O4-C5-C7-C8 -66°; C5-C7-C8-N9 -63°; C7-C8-N9-H21 -73°,1.25
3,C1-C2-O4-C5 179°; C2-O4-C5-Si6 -88°; O4-C5-C7-C8 -64°; C5-C7-C8-N9 -180°; C7-C8-N9-H21 -174°,1.68
4,C1-C2-O4-C5 -178°; C2-O4-C5-Si6 -152°; O4-C5-C7-C8 -173°; C5-C7-C8-N9 176°; C7-C8-N9-H21 -66°,2.10
5,C1-C2-O4-C5 -179°; C2-O4-C5-Si6 -153°; O4-C5-C7-C8 -172°; C5-C7-C8-N9 177°; C7-C8-N9-H21 -57°,2.26

**O=C(N[C@]1(Cl)CCOCO1)N1CCC[C@@H](/C=N/O)[C@]1(CO)C(F)F**

conformer,shape,relative energy (kcal/mol)
1,O1-C2-N3-C4 -4°; C2-N3-C4-Cl5 -61°; O1-C2-N11-C12 -156°; C14-C15-C16-N17 16°; C16-N17-O18-H40 -180°; N3 on C4 equatorial; Cl5 on C4 axial; hydrogen bond O21-H···O1 2.16 Å,0.00
2,O1-C2-N3-C4 -3°; C2-N3-C4-Cl5 -61°; O1-C2-N11-C12 -142°; C14-C15-C16-N17 54°; C16-N17-O18-H40 -180°; N3 on C4 equatorial; Cl5 on C4 axial; hydrogen bond O21-H···N17 2.01 Å,0.56
3,O1-C2-N3-C4 7°; C2-N3-C4-Cl5 68°; O1-C2-N11-C12 -79°; C14-C15-C16-N17 -116°; C16-N17-O18-H40 178°; N3 on C4 equatorial; Cl5 on C4 axial; hydrogen bond O21-H···O1 1.81 Å,1.97
4,O1-C2-N3-C4 -135°; C2-N3-C4-Cl5 136°; O1-C2-N11-C12 -139°; C14-C15-C16-N17 12°; C16-N17-O18-H40 -180°; N3 on C4 equatorial; Cl5 on C4 axial; hydrogen bond O21-H···O1 1.84 Å,2.48
5,O1-C2-N3-C4 100°; C2-N3-C4-Cl5 -34°; O1-C2-N11-C12 177°; C14-C15-C16-N17 52°; C16-N17-O18-H40 180°; N3 on C4 equatorial; Cl5 on C4 axial; hydrogen bond O21-H···N17 2.02 Å,2.86

**O=C(N[C@]1(Cl)CCOCO1)N1CCC[C@@H](/C=N/O)[C@@]1(CO)C(F)F**

conformer,shape,relative energy (kcal/mol)
1,O1-C2-N3-C4 -8°; C2-N3-C4-Cl5 177°; O1-C2-N11-C12 -130°; C14-C15-C16-N17 -135°; C16-N17-O18-H40 -179°; N3 on C4 equatorial; Cl5 on C4 axial; hydrogen bond O21-H···N17 2.16 Å,0.00
2,O1-C2-N3-C4 -3°; C2-N3-C4-Cl5 174°; O1-C2-N11-C12 13°; C14-C15-C16-N17 -1°; C16-N17-O18-H40 -180°; N3 on C4 equatorial; Cl5 on C4 axial,4.48
3,O1-C2-N3-C4 -9°; C2-N3-C4-Cl5 174°; O1-C2-N11-C12 -148°; C14-C15-C16-N17 -119°; C16-N17-O18-H40 180°,4.52
4,O1-C2-N3-C4 -19°; C2-N3-C4-Cl5 -176°; O1-C2-N11-C12 -170°; C14-C15-C16-N17 -103°; C16-N17-O18-H40 178°; N3 on C4 equatorial; Cl5 on C4 axial,4.68
5,O1-C2-N3-C4 12°; C2-N3-C4-Cl5 60°; O1-C2-N11-C12 -177°; C14-C15-C16-N17 12°; C16-N17-O18-H40 -179°,6.94